Conformers, calculated (isolated molecules, atoms numbered as in the SMILES, hydrogens last, from a machine-learned potential, ±0.4 kJ/mol)

**N#C/C=N/OC(=O)C[SiH3]**

conformer: shape | energy above the lowest (kJ/mol)
1: C3-N4-O5-C6 179°; N4-O5-C6-O7 -180°; O5-C6-C8-Si9 -84° | 0.00
2: C3-N4-O5-C6 -178°; N4-O5-C6-O7 3°; O5-C6-C8-Si9 91° | 0.77
3: C3-N4-O5-C6 180°; N4-O5-C6-O7 -2°; O5-C6-C8-Si9 -87° | 0.78
4: C3-N4-O5-C6 -180°; N4-O5-C6-O7 0°; O5-C6-C8-Si9 180° | 5.16

**N#C/C=N\OC(=O)C[SiH3]**

1: C3-N4-O5-C6 -178°; N4-O5-C6-O7 3°; O5-C6-C8-Si9 88° | 0.00
2: C3-N4-O5-C6 -177°; N4-O5-C6-O7 4°; O5-C6-C8-Si9 92° | 0.05
3: C3-N4-O5-C6 180°; N4-O5-C6-O7 0°; O5-C6-C8-Si9 179° | 4.82

**N#CCC(=O)O/N=C/C=O**

1: C2-C3-C4-O5 137°; C3-C4-O6-N7 -179°; C4-O6-N7-C8 -179°; N7-C8-C9-O10 179° | 0.00
2: C2-C3-C4-O5 -117°; C3-C4-O6-N7 4°; C4-O6-N7-C8 -176°; N7-C8-C9-O10 178° | 1.02
3: C2-C3-C4-O5 0°; C3-C4-O6-N7 -180°; C4-O6-N7-C8 -180°; N7-C8-C9-O10 179° | 1.18
4: C2-C3-C4-O5 0°; C3-C4-O6-N7 0°; C4-O6-N7-C8 -180°; N7-C8-C9-O10 -180° | 2.63

**N#CCC(=O)O/N=C\C=O**

1: C2-C3-C4-O5 -169°; C3-C4-O6-N7 178°; C4-O6-N7-C8 176°; N7-C8-C9-O10 179° | 0.00
2: C2-C3-C4-O5 115°; C3-C4-O6-N7 -5°; C4-O6-N7-C8 175°; N7-C8-C9-O10 178° | 1.79
3: C2-C3-C4-O5 0°; C3-C4-O6-N7 -1°; C4-O6-N7-C8 180°; N7-C8-C9-O10 -180° | 2.45
4: C2-C3-C4-O5 -1°; C3-C4-O6-N7 -180°; C4-O6-N7-C8 -180°; N7-C8-C9-O10 180° | 5.31

**N#CCC(=O)O/N=C/S**

1: C2-C3-C4-O5 164°; C3-C4-O6-N7 -179°; C4-O6-N7-C8 -177°; N7-C8-S9-H13 0° | 0.00
2: C2-C3-C4-O5 117°; C3-C4-O6-N7 -2°; C4-O6-N7-C8 174°; N7-C8-S9-H13 4° | 1.28
3: C2-C3-C4-O5 -1°; C3-C4-O6-N7 180°; C4-O6-N7-C8 -180°; N7-C8-S9-H13 0° | 2.72
4: C2-C3-C4-O5 1°; C3-C4-O6-N7 0°; C4-O6-N7-C8 -180°; N7-C8-S9-H13 0° | 2.92
5: C2-C3-C4-O5 0°; C3-C4-O6-N7 0°; C4-O6-N7-C8 179°; N7-C8-S9-H13 179° | 6.20

**N#CCC(=O)O/N=C\S**

1: C2-C3-C4-O5 174°; C3-C4-O6-N7 -179°; C4-O6-N7-C8 -176°; N7-C8-S9-H13 0° | 0.00
2: C2-C3-C4-O5 0°; C3-C4-O6-N7 0°; C4-O6-N7-C8 -179°; N7-C8-S9-H13 0° | 3.38
3: C2-C3-C4-O5 114°; C3-C4-O6-N7 -5°; C4-O6-N7-C8 174°; N7-C8-S9-H13 0° | 3.64
4: C2-C3-C4-O5 115°; C3-C4-O6-N7 -5°; C4-O6-N7-C8 173°; N7-C8-S9-H13 -180° | 6.45
5: C2-C3-C4-O5 0°; C3-C4-O6-N7 0°; C4-O6-N7-C8 179°; N7-C8-S9-H13 -180° | 6.59